# Bond lengths and angles, computed (gas phase, atoms numbered as in the SMILES, hydrogens last)

## OC[C@@H]1C[C@@H](O)CC[C@](O)(/C=N\O)C1

bond: length (Å)
- O1-C2: 1.423
- C2-C3: 1.519
- C3-C4: 1.525
- C4-C5: 1.522
- C5-O6: 1.437
- C5-C7: 1.523
- C7-C8: 1.529
- C8-C9: 1.542
- C9-O10: 1.424
- C9-C11: 1.512
- C11=N12: 1.274
- N12-O13: 1.411
- C9-C14: 1.545
- C14-C3: 1.528

angle: value (degrees)
- O1-C2-C3: 108.6
- C2-C3-C4: 109.4
- C2-C3-C14: 108.5
- C4-C3-C14: 114.9
- C3-C4-C5: 116.7
- C4-C5-O6: 111.9
- C4-C5-C7: 114.2
- O6-C5-C7: 107.9
- C5-C7-C8: 117.5
- C7-C8-C9: 117.9
- C8-C9-O10: 110.1
- C8-C9-C11: 108.9
- C8-C9-C14: 114.4
- O10-C9-C11: 102.9

## OC[C@@H]1C[C@H](O)CC[C@@](O)(/C=N\O)C1

bond: length (Å)
- O1-C2: 1.420
- C2-C3: 1.526
- C3-C4: 1.534
- C4-C5: 1.526
- C5-O6: 1.413
- C5-C7: 1.535
- C7-C8: 1.524
- C8-C9: 1.544
- C9-O10: 1.438
- C9-C11: 1.520
- C11=N12: 1.276
- N12-O13: 1.413
- C9-C14: 1.532
- C14-C3: 1.534

angle: value (degrees)
- O1-C2-C3: 115.4
- C2-C3-C4: 115.2
- C2-C3-C14: 115.6
- C4-C3-C14: 113.0
- C3-C4-C5: 119.9
- C4-C5-O6: 112.9
- C4-C5-C7: 114.7
- O6-C5-C7: 111.3
- C5-C7-C8: 114.5
- C7-C8-C9: 117.0
- C8-C9-O10: 110.1
- C8-C9-C11: 109.5
- C8-C9-C14: 116.1
- O10-C9-C11: 108.5

## OC[C@@H]1C[C@@H](Sc2ccnnc2)COC[C@@H]1O

bond: length (Å)
- O1-C2: 1.430
- C2-C3: 1.519
- C3-C4: 1.531
- C4-C5: 1.525
- C5-S6: 1.822
- S6-C7: 1.749
- C7:C8: 1.388
- C8:C9: 1.387
- C9:N10: 1.333
- N10:N11: 1.329
- N11:C12: 1.331
- C5-C13: 1.524
- C13-O14: 1.415
- O14-C15: 1.414
- C15-C16: 1.524
- C16-O17: 1.422
- C16-C3: 1.539
- C12:C7: 1.402

angle: value (degrees)
- O1-C2-C3: 107.9
- C2-C3-C4: 109.8
- C2-C3-C16: 109.5
- C4-C3-C16: 113.3
- C3-C4-C5: 115.6
- C4-C5-S6: 112.3
- C4-C5-C13: 113.9
- S6-C5-C13: 106.2
- C5-S6-C7: 103.2
- S6-C7-C8: 118.0
- S6-C7-C12: 126.7
- C8-C7-C12: 115.3
- C7-C8-C9: 117.8
- C8-C9-N10: 124.3

## OC[C@@H]1C[C@H](Sc2ccnnc2)COC[C@@H]1O

bond: length (Å)
- O1-C2: 1.414
- C2-C3: 1.530
- C3-C4: 1.530
- C4-C5: 1.527
- C5-S6: 1.812
- S6-C7: 1.747
- C7:C8: 1.381
- C8:C9: 1.395
- C9:N10: 1.327
- N10:N11: 1.338
- N11:C12: 1.323
- C5-C13: 1.535
- C13-O14: 1.411
- O14-C15: 1.422
- C15-C16: 1.518
- C16-O17: 1.422
- C16-C3: 1.530
- C12:C7: 1.406

angle: value (degrees)
- O1-C2-C3: 113.3
- C2-C3-C4: 108.3
- C2-C3-C16: 110.1
- C4-C3-C16: 115.1
- C3-C4-C5: 113.2
- C4-C5-S6: 113.2
- C4-C5-C13: 113.0
- S6-C5-C13: 104.5
- C5-S6-C7: 103.0
- S6-C7-C8: 127.2
- S6-C7-C12: 116.9
- C8-C7-C12: 115.8
- C7-C8-C9: 117.0
- C8-C9-N10: 124.6